Conformers, computed (gas phase, atoms numbered as in the SMILES, hydrogens last, ±0.4 kJ/mol)

COc1ccc(C=O)o1

{"conformer": "1", "shape": "C1-O2-C3-C4 1°; C5-C6-C7-O8 0°", "delta_e_kj_per_mol": 0.0}
{"conformer": "2", "shape": "C1-O2-C3-C4 -179°; C5-C6-C7-O8 -180°", "delta_e_kj_per_mol": 0.9}

COc1ccc(O)o1

{"conformer": "1", "shape": "C1-O2-C3-C4 0°; C5-C6-O7-H14 -179°", "delta_e_kj_per_mol": 0.0}
{"conformer": "2", "shape": "C1-O2-C3-C4 1°; C5-C6-O7-H14 -1°", "delta_e_kj_per_mol": 3.2}
{"conformer": "3", "shape": "C1-O2-C3-C4 -120°; C5-C6-O7-H14 -157°", "delta_e_kj_per_mol": 3.8}
{"conformer": "4", "shape": "C1-O2-C3-C4 124°; C5-C6-O7-H14 -1°", "delta_e_kj_per_mol": 6.2}